Computed tautomers (gas phase, 298.15 K, from a machine-learned potential, ±1.9 kJ/mol):

{"tautomer_a": "C=C(O)C(O)OCC(C)C", "tautomer_b": "CC(C)COC(=O)C(C)O", "delta_h_a_to_b_kj_per_mol": -110, "delta_g_a_to_b_kj_per_mol": -112}
{"tautomer_a": "CC(=O)C(O)OCC(C)C", "tautomer_b": "CC(C)COC(=O)C(C)O", "delta_h_a_to_b_kj_per_mol": -57, "delta_g_a_to_b_kj_per_mol": -54}
{"tautomer_a": "CC(O)=C(O)OCC(C)C", "tautomer_b": "CC(C)COC(=O)C(C)O", "delta_h_a_to_b_kj_per_mol": -111, "delta_g_a_to_b_kj_per_mol": -110}